Calculated torsional energies (gas phase, the rest relaxed at each angle, atoms numbered as in the SMILES, hydrogens last, ±0.4 kJ/mol):

**C=C[C@@H](O)C#N**

C1-C2-C3-O4 angle (degrees)  relative energy (kJ/mol)
0                            4
30                           6
60                           12
90                           9
120                          7
150                          12
180                          13
210                          4
240                          0
270                          5
300                          16
330                          12

**C#CC=C=CCF**

C4-C5-C6-F7 angle (degrees)  relative energy (kJ/mol)
0                            5
30                           8
60                           10
90                           4
120                          0
150                          3
180                          8
210                          3
240                          0
270                          4
300                          10
330                          8

**C=Cc1cccc(C(C)=O)c1**

C1-C2-C3-C4 angle (degrees)  relative energy (kJ/mol)
0                            0
30                           1
60                           9
90                           15
120                          9
150                          1
180                          0
210                          1
240                          9
270                          15
300                          9
330                          1

**Nc1nc(=O)[nH]cc1S**

H10-N1-C2-N3 angle (degrees)  relative energy (kJ/mol)
0                             0
30                            4
60                            27
90                            45
120                           19
150                           2
180                           0
210                           2
240                           19
270                           45
300                           27
330                           4